Bond strengths (computed, gas phase, 298.15 K, from a machine-learned potential, ±0.02 eV)

**CC(C)(C)CBBr**

bond,radicals formed,bond dissociation enthalpy (eV)
C-C,C[C](C)C (tert-butyl radical) + [CH2]BBr,3.382
C-C,[CH3] (methyl radical) + C[C](C)CBBr,3.456
C-H,CC(C)(C)[CH]BBr + [H] (hydrogen atom),3.932
C-H,[CH2]C(C)(C)CBBr + [H] (hydrogen atom),4.446
B-H,CC(C)(C)C[B]Br + [H] (hydrogen atom),4.464
C-B,[CH2]C(C)(C)C + [BH]Br,4.466
B-Br,[BH]CC(C)(C)C + [Br] (bromine atom),4.609

**CC(C)(C)CBc1ccc(F)cc1**

bond,radicals formed,bond dissociation enthalpy (eV)
C-C,C[C](C)C (tert-butyl radical) + [CH2]Bc1ccc(F)cc1,3.377
C-C,[CH3] (methyl radical) + C[C](C)CBc1ccc(F)cc1,3.443
C-H,CC(C)(C)[CH]Bc1ccc(F)cc1 + [H] (hydrogen atom),3.930
C-H,[CH2]C(C)(C)CBc1ccc(F)cc1 + [H] (hydrogen atom),4.435
C-B,[CH2]C(C)(C)C + [BH]c1ccc(F)cc1,4.467
B-H,CC(C)(C)C[B]c1ccc(F)cc1 + [H] (hydrogen atom),4.509
C-H,CC(C)(C)CBc1[c]cc(F)cc1 + [H] (hydrogen atom),4.847
C-H,CC(C)(C)CBc1c[c]c(F)cc1 + [H] (hydrogen atom),4.980
C-B,[BH]CC(C)(C)C + Fc1cc[c]cc1,5.179
C-F,CC(C)(C)CBc1cc[c]cc1 + [F] (fluorine atom),5.501